# Calculated tautomeric equilibria (gas phase, 298.15 K, ±0.4 to 0.9 kcal/mol)

tautomer A: tautomer B; ΔH (A to B) (kcal/mol); ΔG (A to B) (kcal/mol)
O=NCC(c1cnnnc1)c1cccnn1: ON=CC(c1cnnnc1)c1cccnn1; -14.9; -14.7
O=NCC1(C(F)(F)F)CCc2nnsc2CC1OC(F)(F)F: ON=CC1(C(F)(F)F)CCc2nnsc2CC1OC(F)(F)F; -17.0; -17.0
O=NCC1(Cl)CCCS1: ON=CC1(Cl)CCCS1; -14.6; -14.4
O=NCC12CCCCC1CCCO2: ON=CC12CCCCC1CCCO2; -16.5; -16.4